# Electron affinities of radicals (calculated, gas phase, 298.15 K, from a machine-learned potential, ±0.5 kcal/mol)

radical	anion	electron affinity (kcal/mol)
C=CN1CC([NH])CC1=O	C=CN1CC([NH-])CC1=O	34.7
C=CN1CC(N)[CH]C1=O	C=CN1CC(N)[CH-]C1=O	46.3